Calculated bonds broken and formed (gas phase, 298.15 K, bond dissociation enthalpies in kcal/mol, machine-learned potential, ±0.5 kcal/mol):

[O-][N+]#Cc1ccccc1 + hydrogen fluoride, F -> [O-][N+]#CF + benzene, c1ccccc1: ΔH 43.3 kcal/mol
  broken: C-C in [O-][N+]#Cc1ccccc1 110.8, F-H in hydrogen fluoride, F 136.3
  formed: C-F in [O-][N+]#CF 91.2, C-H in benzene, c1ccccc1 112.6

[O-][N+]#Cc1ccco1 + ammonia, N -> NC#[N+][O-] + furan, c1ccoc1: ΔH 17.1 kcal/mol
  broken: C-C in [O-][N+]#Cc1ccco1 116.8, N-H in ammonia, N 107.2
  formed: C-N in NC#[N+][O-] 87.0, C-H in furan, c1ccoc1 119.9